# Enthalpies of isomers (calculated, gas phase, 298.15 K)

## C11H20N2O5S (±1.2 kJ/mol)

isomer: ΔH relative to the lowest isomer listed (kJ/mol)
CO[C@@H]1C[C@@H](C)[C@@](NC(C)=O)(C(N)=O)[C@@H]1S(C)(=O)=O: 0.0
CO[C@@H]1C[C@@H](C)[C@](NC(C)=O)(C(N)=O)[C@@H]1S(C)(=O)=O: 1.6
CO[C@@H]1C[C@H](C)[C@@](NC(C)=O)(C(N)=O)[C@H]1S(C)(=O)=O: 7.3
CO[C@@H]1C[C@H](C)[C@@](NC(C)=O)(C(N)=O)[C@@H]1S(C)(=O)=O: 14.3

## C10H14OS (±0.9 kJ/mol)

C=C[C@@H](COC)S/C=C\C#CC: 0.0
C=C[C@@H](COC)S/C=C/C#CC: 3.6

## C7H12O2 (±1.7 kJ/mol)

CC(=O)CCCCC=O: 0.0
CCC[C@@H](C=O)CC=O: 26.3
C=C(C)[C@@H](CO)CC=O: 68.3
C=C[C@@H](C=O)CCCO: 80.4
C=C[C@@H](CC=O)COC: 120.8
C=CCC[C@@H](C=O)OC: 124.4

## C6H6F3N3O (±2 kJ/mol)

CC(=O)Nc1nc(C(F)(F)F)c[nH]1: 0.0
CC(=O)Nc1cc(C(F)(F)F)n[nH]1: 75.0
CC(=O)Nc1cc(C(F)(F)F)[nH]n1: 80.0
NCc1ccnc(OC(F)(F)F)n1: 85.7
CNc1cncnc1OC(F)(F)F: 107.1
CC(=O)Nc1cnn(C(F)(F)F)c1: 110.6
FC(F)(F)O[C@@H]1Cc2n[nH]cc2N1: 175.7
NCc1ccnnc1OC(F)(F)F: 197.2
FC(F)(F)O[C@@H]1CNc2cn[nH]c21: 206.3
[N-]=[N+]=NC(=O)C/C=C/CC(F)(F)F: 251.0
FC(F)(F)[C@@H]1CCc2nonc2N1: 279.7
ON/C=C(\n1cccn1)C(F)(F)F: 347.7

## C15H13N5O2S2 (±1.4 kJ/mol)

N#Cc1n[nH]c(OC(=O)[C@@]23CSCS[C@H]2c2ccccc2CN3)n1: 0.0
N#Cc1n[nH]c(OC(=O)[C@@]23CSCS[C@@H]2c2ccccc2CN3)n1: 6.7

## C4H9BO4S2 (±2 kJ/mol)

C[S@@](=O)CSC(=O)CB(O)O: 0.0
C[S@@](=O)CC(=S)OCB(O)O: 47.5

## C10H11ClO (±0.9 kJ/mol)

ClC/C(=C\c1ccco1)C1CC1: 0.0
ClC/C(=C/c1ccco1)C1CC1: 0.1

## C8H12O (±0.8 kJ/mol)

C=CC(=C)/C=C/CCO: 0.0
C=CC(=C)/C=C\CCO: 5.0